Relaxed molecules: computed positions (Å); atoms in no particular order

atom x y z
C1 -0.857 -0.507 1.917
C2 0.238 1.059 0.457
H3 -0.264 -0.171 2.784
H4 1.609 -0.585 0.683
H5 1.045 -2.576 -2.203
H6 -1.978 2.390 0.717
C7 -0.108 -0.223 -2.145
H8 2.006 0.547 -0.605
C9 1.525 -1.851 -1.549
H10 0.023 1.820 -0.296
H11 1.981 -2.387 -0.717
H12 -2.797 1.249 1.791
H13 -1.835 -0.825 2.277
C14 -1.824 1.626 1.478
H15 -0.522 -0.957 -2.834
H16 -1.341 2.101 2.348
H17 -0.924 0.386 -1.767
H18 0.593 0.417 -2.707
N19 0.539 -0.916 -1.047
H20 2.328 -1.352 -2.116
H21 0.789 1.568 1.268
N22 -1.032 0.541 0.930
H23 -0.368 -1.363 1.458
C24 1.171 0.007 -0.122

SMILES: CN(C)CCN(C)C


atom x y z
O1 0.564 -2.164 0.974
H2 -2.562 0.630 -0.019
H3 0.482 2.348 0.964
H4 1.100 -2.685 1.579
H5 0.969 -0.437 -2.233
H6 -2.173 -0.976 0.604
C7 -1.851 0.065 0.585
H8 -0.171 2.612 -0.651
H9 1.081 -0.461 2.016
Si10 -0.131 0.206 -0.120
H11 1.489 2.044 -0.454
H12 -0.333 -1.558 -1.824
C13 -0.044 -0.507 -1.833
C14 0.477 1.965 -0.058
H15 -1.898 0.452 1.603
Cl16 2.715 -0.718 0.379
C17 1.002 -0.842 0.997
H18 -0.714 0.025 -2.509

SMILES: C[Si](C)(C)[C@@H](O)Cl


atom x y z
H1 -0.560 -0.831 2.136
H2 0.993 -2.532 0.144
H3 -1.200 3.731 -2.468
C4 1.551 -0.649 2.058
H5 0.074 3.109 -3.336
C6 0.563 1.051 -1.851
C7 -1.271 1.951 -0.595
H8 2.384 -0.797 1.369
H9 1.583 -0.603 -0.981
H10 1.192 1.057 -2.732
N11 -0.724 2.894 -2.762
H12 -2.083 2.660 -0.490
C13 -0.465 1.988 -1.733
F14 1.745 -1.506 3.136
C15 -1.045 1.006 0.397
H16 1.579 0.371 2.438
H17 -1.683 0.996 1.272
C18 0.225 -0.945 1.383
H19 -1.302 -2.135 -0.507
C20 0.184 -2.388 0.864
H21 -1.822 -2.757 0.899
C22 -0.018 0.069 0.293
H23 0.381 -3.067 1.693
N24 -1.063 -2.788 0.230
C25 0.780 0.111 -0.853

SMILES: NC[C@@H](CF)c1ccc(N)cc1